**Conformers (computed, gas phase, atoms numbered as in the SMILES, hydrogens last, ±0.4 kJ/mol)**

C1CN[C@H]2CCO[C@H]2C1

conformer: shape | energy above the lowest (kJ/mol)
- 1: C5 on C4 equatorial; O7 on C8 axial | 0.0
- 2: C5 on C4 axial; O7 on C8 equatorial | 11.0
- 3: differs in other angles | 14.7
- 4: differs in other angles | 16.8

C1CN[C@H]2CCOCC[C@H]2C1

- 1: C5 on C4 equatorial; C9 on C10 axial | 0.0
- 2: C5 on C4 equatorial; C9 on C10 axial | 3.8
- 3: C5 on C4 equatorial; C9 on C10 axial | 14.2
- 4: C5 on C4 equatorial; C9 on C10 axial | 17.1
- 5: differs in other angles | 19.3

C1CN[C@H]2CCOCC[C@@H]2C1

- 1: C5 on C4 equatorial; C9 on C10 equatorial | 0.0
- 2: C5 on C4 equatorial; C9 on C10 equatorial | 4.7
- 3: C5 on C4 equatorial; C9 on C10 equatorial | 7.8
- 4: differs in other angles | 21.6
- 5: differs in other angles | 25.3